Conformers, calculated (gas phase, atoms numbered as in the SMILES, hydrogens last, from a machine-learned potential, ±0.4 kJ/mol)

C=CC[C@H](CO)OC(C)=O:

{"conformer": "1", "shape": "C1-C2-C3-C4 -117°; C2-C3-C4-C5 178°; C3-C4-C5-O6 -59°; C4-C5-O6-H19 -58°; C3-C4-O7-C8 -98°", "relative_energy_kj_per_mol": 0.00}
{"conformer": "2", "shape": "C1-C2-C3-C4 -120°; C2-C3-C4-C5 56°; C3-C4-C5-O6 144°; C4-C5-O6-H19 50°; C3-C4-O7-C8 -168°; hydrogen bond O6-H···O10 1.93 Å", "relative_energy_kj_per_mol": 0.61}
{"conformer": "3", "shape": "C1-C2-C3-C4 -107°; C2-C3-C4-C5 -62°; C3-C4-C5-O6 -56°; C4-C5-O6-H19 -60°; C3-C4-O7-C8 -82°", "relative_energy_kj_per_mol": 0.71}
{"conformer": "4", "shape": "C1-C2-C3-C4 1°; C2-C3-C4-C5 -72°; C3-C4-C5-O6 138°; C4-C5-O6-H19 55°; C3-C4-O7-C8 -170°; hydrogen bond O6-H···O10 1.98 Å", "relative_energy_kj_per_mol": 1.41}
{"conformer": "5", "shape": "C1-C2-C3-C4 123°; C2-C3-C4-C5 -68°; C3-C4-C5-O6 -174°; C4-C5-O6-H19 -32°; C3-C4-O7-C8 -149°; hydrogen bond O6-H···O10 2.12 Å", "relative_energy_kj_per_mol": 1.54}

C=CC[C@H](Cc1ccc(C)cc1)OC(C)=O:

{"conformer": "1", "shape": "C1-C2-C3-C4 -125°; C2-C3-C4-C5 60°; C3-C4-C5-C6 68°; C4-C5-C6-C7 72°; C3-C4-O13-C14 -155°", "relative_energy_kj_per_mol": 0.00}
{"conformer": "2", "shape": "C1-C2-C3-C4 -118°; C2-C3-C4-C5 -174°; C3-C4-C5-C6 71°; C4-C5-C6-C7 -106°; C3-C4-O13-C14 -154°", "relative_energy_kj_per_mol": 1.29}
{"conformer": "3", "shape": "C1-C2-C3-C4 -125°; C2-C3-C4-C5 59°; C3-C4-C5-C6 64°; C4-C5-C6-C7 69°; C3-C4-O13-C14 -84°", "relative_energy_kj_per_mol": 2.32}
{"conformer": "4", "shape": "C1-C2-C3-C4 128°; C2-C3-C4-C5 -67°; C3-C4-C5-C6 -64°; C4-C5-C6-C7 -87°; C3-C4-O13-C14 -159°", "relative_energy_kj_per_mol": 3.17}
{"conformer": "5", "shape": "C1-C2-C3-C4 -122°; C2-C3-C4-C5 58°; C3-C4-C5-C6 175°; C4-C5-C6-C7 -88°; C3-C4-O13-C14 -88°", "relative_energy_kj_per_mol": 3.77}